# Calculated vibrations (gas phase, harmonic)

## COC(=O)[C@H]1COC(=O)[C@H]1NC(C)=O, C8H11NO5

Frequencies (harmonic, cm-1): 18, 28, 39, 65, 75, 115, 134, 158, 188, 200, 251, 271, 276, 354, 370, 406, 494, 527, 589, 634, 646, 673, 692, 804, 817, 856, 895, 952, 991, 1015, 1024, 1037, 1063, 1073, 1115, 1171, 1186, 1212, 1222, 1234, 1243, 1251, 1280, 1310, 1372, 1404, 1411, 1424, 1481, 1483, 1494, 1497, 1508, 1529, 1554, 1738, 1791, 1864, 3034, 3061, 3070, 3071, 3142, 3145, 3147, 3154, 3154, 3187, 3642
Zero-point energy: 516 kJ/mol
Entropy at 298.15 K (vibrations below 60 cm^-1 counted as 60): 507.4 J/(mol K)
Rotational constants (GHz): 0.769, 0.637, 0.439

## COC(=O)[C@H]1COC(=O)[C@@H]1NC(C)=O, C8H11NO5

Frequencies (harmonic, cm-1): 29, 45, 69, 82, 96, 117, 144, 165, 177, 231, 232, 248, 323, 350, 360, 438, 490, 534, 574, 625, 644, 682, 722, 757, 766, 889, 911, 962, 1008, 1026, 1043, 1062, 1062, 1080, 1122, 1184, 1191, 1204, 1219, 1232, 1243, 1262, 1300, 1323, 1380, 1390, 1409, 1428, 1477, 1480, 1496, 1496, 1508, 1531, 1542, 1747, 1797, 1847, 3018, 3059, 3070, 3088, 3105, 3136, 3158, 3161, 3165, 3184, 3606
Zero-point energy: 517 kJ/mol
Entropy at 298.15 K (vibrations below 60 cm^-1 counted as 60): 500.6 J/(mol K)
Rotational constants (GHz): 0.836, 0.646, 0.397

## CC(C)/C=C/[C@H]1C[C@H]1C(F)(F)F, C9H13F3

Frequencies (harmonic, cm-1): 33, 39, 67, 112, 128, 188, 230, 246, 275, 289, 321, 353, 397, 406, 450, 513, 531, 563, 608, 684, 785, 823, 846, 854, 877, 930, 956, 978, 983, 999, 1037, 1063, 1079, 1103, 1136, 1148, 1176, 1190, 1198, 1217, 1230, 1294, 1306, 1333, 1349, 1374, 1403, 1414, 1428, 1456, 1496, 1500, 1508, 1511, 1520, 1719, 3006, 3030, 3034, 3105, 3109, 3112, 3116, 3122, 3155, 3164, 3195, 3197, 3250
Zero-point energy: 540 kJ/mol
Entropy at 298.15 K (vibrations below 60 cm^-1 counted as 60): 464.4 J/(mol K)
Rotational constants (GHz): 1.835, 0.433, 0.395

## CC(C)/C=C/[C@H]1C[C@@H]1C(F)(F)F, C9H13F3

Frequencies (harmonic, cm-1): 29, 55, 58, 87, 130, 177, 217, 228, 238, 266, 328, 354, 372, 415, 461, 475, 511, 552, 592, 655, 800, 835, 854, 885, 930, 931, 955, 973, 973, 988, 996, 1075, 1096, 1118, 1137, 1141, 1181, 1196, 1203, 1223, 1233, 1274, 1300, 1326, 1337, 1346, 1401, 1403, 1420, 1463, 1494, 1497, 1508, 1514, 1519, 1726, 3029, 3030, 3033, 3101, 3106, 3117, 3118, 3120, 3128, 3156, 3182, 3194, 3252
Zero-point energy: 538 kJ/mol
Entropy at 298.15 K (vibrations below 60 cm^-1 counted as 60): 472.5 J/(mol K)
Rotational constants (GHz): 2.190, 0.330, 0.310

## CC(C)/C=C\[C@H]1C[C@H]1C(F)(F)F, C9H13F3

Frequencies (harmonic, cm-1): 13, 25, 49, 104, 136, 198, 230, 240, 252, 282, 326, 358, 395, 401, 459, 533, 556, 594, 634, 685, 783, 793, 809, 856, 874, 930, 953, 955, 974, 1003, 1027, 1056, 1080, 1121, 1134, 1141, 1176, 1192, 1197, 1212, 1225, 1294, 1307, 1334, 1342, 1373, 1401, 1418, 1454, 1467, 1494, 1497, 1507, 1511, 1518, 1712, 3029, 3031, 3055, 3101, 3108, 3116, 3119, 3129, 3155, 3181, 3188, 3196, 3250
Zero-point energy: 540 kJ/mol
Entropy at 298.15 K (vibrations below 60 cm^-1 counted as 60): 465.2 J/(mol K)
Rotational constants (GHz): 1.840, 0.439, 0.402

## CC(C)/C=C\[C@H]1C[C@@H]1C(F)(F)F, C9H13F3

Frequencies (harmonic, cm-1): 24, 45, 65, 75, 134, 189, 216, 229, 248, 280, 333, 362, 381, 423, 439, 534, 557, 584, 631, 689, 753, 807, 810, 856, 935, 949, 958, 968, 976, 996, 1004, 1070, 1086, 1111, 1137, 1144, 1170, 1185, 1190, 1199, 1235, 1273, 1298, 1340, 1358, 1358, 1401, 1416, 1433, 1467, 1493, 1497, 1509, 1514, 1518, 1705, 3027, 3030, 3079, 3101, 3109, 3112, 3118, 3124, 3152, 3153, 3155, 3198, 3249
Zero-point energy: 539 kJ/mol
Entropy at 298.15 K (vibrations below 60 cm^-1 counted as 60): 467.9 J/(mol K)
Rotational constants (GHz): 1.388, 0.564, 0.482